Calculated bond strengths (isolated molecules, 298.15 K, machine-learned potential, ±0.02 eV)

**CC(=O)c1ccc(C2CCC2)o1**

bond: radicals formed, bond dissociation enthalpy (eV)
C-H: CC(=O)c1ccc([C]2CCC2)o1 + hydrogen atom ([H]), 3.656
C-C: methyl radical ([CH3]) + O=[C]c1ccc(C2CCC2)o1, 3.739
C-H: [CH2]C(=O)c1ccc(C2CCC2)o1 + hydrogen atom ([H]), 4.170
C-H: CC(=O)c1ccc(C2C[CH]C2)o1 + hydrogen atom ([H]), 4.358
C-H: CC(=O)c1ccc(C2[CH]CC2)o1 + hydrogen atom ([H]), 4.386
C-C: acetyl radical (C[C]=O) + [c]1ccc(C2CCC2)o1, 4.642
C-C: CC(=O)c1cc[c]o1 + [CH]1CCC1, 4.946
C-H: CC(=O)c1c[c]c(C2CCC2)o1 + hydrogen atom ([H]), 5.202
C-H: CC(=O)c1[c]cc(C2CCC2)o1 + hydrogen atom ([H]), 5.214

**N#Cc1ccc(C(Cl)CO)cc1**

C-Cl: N#Cc1ccc([CH]CO)cc1 + chlorine atom ([Cl]), 3.201
C-C: N#Cc1ccc([CH]Cl)cc1 + [CH2]O, 3.216
C-H: N#Cc1ccc([C](Cl)CO)cc1 + hydrogen atom ([H]), 3.804
C-H: N#Cc1ccc(C(Cl)[CH]O)cc1 + hydrogen atom ([H]), 4.094
C-O: [CH2]C(Cl)c1ccc(C#N)cc1 + hydroxyl radical ([OH]), 4.135
C-C: N#Cc1cc[c]cc1 + OC[CH]Cl, 4.418
O-H: N#Cc1ccc(C(Cl)C[O])cc1 + hydrogen atom ([H]), 4.647
C-H: N#Cc1c[c]c(C(Cl)CO)cc1 + hydrogen atom ([H]), 4.933
C-H: N#Cc1[c]cc(C(Cl)CO)cc1 + hydrogen atom ([H]), 4.974
C-C: [C]#N + OCC(Cl)c1cc[c]cc1, 5.781

**CC(C)C1(Cl)CCCC1Cc1cncnn1**

C-C: CC(C)C1(Cl)[CH]CCC1 + [CH2]c1cncnn1, 3.284
C-C: isopropyl radical (C[CH]C) + Cl[C]1CCCC1Cc1cncnn1, 3.607
C-Cl: CC(C)[C]1CCCC1Cc1cncnn1 + chlorine atom ([Cl]), 3.614
C-C: methyl radical ([CH3]) + C[CH]C1(Cl)CCCC1Cc1cncnn1, 3.749
C-H: CC(C)C1(Cl)CCCC1[CH]c1cncnn1 + hydrogen atom ([H]), 3.813
C-H: CC(C)C1(Cl)CCC[C]1Cc1cncnn1 + hydrogen atom ([H]), 4.016
C-H: CC(C)C1(Cl)[CH]CCC1Cc1cncnn1 + hydrogen atom ([H]), 4.132
C-H: C[C](C)C1(Cl)CCCC1Cc1cncnn1 + hydrogen atom ([H]), 4.152
C-H: CC(C)C1(Cl)C[CH]CC1Cc1cncnn1 + hydrogen atom ([H]), 4.209
C-H: CC(C)C1(Cl)CC[CH]C1Cc1cncnn1 + hydrogen atom ([H]), 4.214
C-H: [CH2]C(C)C1(Cl)CCCC1Cc1cncnn1 + hydrogen atom ([H]), 4.387
C-C: [CH2]C1CCCC1(Cl)C(C)C + [c]1cncnn1, 4.462
C-H: CC(C)C1(Cl)CCCC1Cc1[c]ncnn1 + hydrogen atom ([H]), 4.562
C-H: CC(C)C1(Cl)CCCC1Cc1cn[c]nn1 + hydrogen atom ([H]), 4.792

**CC(C)c1ccnc(N(C)C)c1**

C-N: C[N]c1cc(C(C)C)ccn1 + methyl radical ([CH3]), 3.199
C-C: methyl radical ([CH3]) + C[CH]c1ccnc(N(C)C)c1, 3.372
C-H: C[C](C)c1ccnc(N(C)C)c1 + hydrogen atom ([H]), 3.793
C-H: [CH2]N(C)c1cc(C(C)C)ccn1 + hydrogen atom ([H]), 3.917
C-N: CC(C)c1c[c]ncc1 + C[N]C, 4.154
C-C: isopropyl radical (C[CH]C) + CN(C)c1c[c]ccn1, 4.362
C-H: [CH2]C(C)c1ccnc(N(C)C)c1 + hydrogen atom ([H]), 4.408
C-H: CC(C)c1c[c]nc(N(C)C)c1 + hydrogen atom ([H]), 4.626
C-H: CC(C)c1[c]c(N(C)C)ncc1 + hydrogen atom ([H]), 4.803
C-H: CC(C)c1[c]cnc(N(C)C)c1 + hydrogen atom ([H]), 4.941

**CC(=O)NCC#CCF**

C-H: CC(=O)N[CH]C#CCF + hydrogen atom ([H]), 3.539
C-N: CC([NH])=O + [CH2]C#CCF, 3.567
C-C: methyl radical ([CH3]) + O=[C]NCC#CCF, 3.850
C-H: CC(=O)NCC#C[CH]F + hydrogen atom ([H]), 3.862
C-N: acetyl radical (C[C]=O) + [NH]CC#CCF, 4.176
C-F: [CH2]C#CCNC(C)=O + fluorine atom ([F]), 4.243
C-H: [CH2]C(=O)NCC#CCF + hydrogen atom ([H]), 4.282
N-H: CC(=O)[N]CC#CCF + hydrogen atom ([H]), 4.692
C-C: [CH2]NC(C)=O + [C]#CCF, 5.073
C-C: [C]#CCNC(C)=O + [CH2]F, 5.356

**NCC1CC([N+](=O)[O-])CCC1=O**

C-N: NCC1C[CH]CCC1=O + O=[N+][O-], 2.697
C-C: [CH2]N + O=C1[CH]CC([N+](=O)[O-])CC1, 3.311
C-N: amino radical ([NH2]) + [CH2]C1CC([N+](=O)[O-])CCC1=O, 3.814
C-H: NC[C]1CC([N+](=O)[O-])CCC1=O + hydrogen atom ([H]), 3.926
C-H: N[CH]C1CC([N+](=O)[O-])CCC1=O + hydrogen atom ([H]), 4.026
C-H: NCC1C[C]([N+](=O)[O-])CCC1=O + hydrogen atom ([H]), 4.127
C-H: NCC1CC([N+](=O)[O-])C[CH]C1=O + hydrogen atom ([H]), 4.172
C-H: NCC1CC([N+](=O)[O-])[CH]CC1=O + hydrogen atom ([H]), 4.286
C-H: NCC1[CH]C([N+](=O)[O-])CCC1=O + hydrogen atom ([H]), 4.308
N-H: [NH]CC1CC([N+](=O)[O-])CCC1=O + hydrogen atom ([H]), 4.390

**CCC(Cl)S(C)=O**

C-S: CC[CH]Cl + C[S]=O, 2.212
C-S: CCC(Cl)[S]=O + methyl radical ([CH3]), 2.393
C-Cl: CC[CH]S(C)=O + chlorine atom ([Cl]), 3.577
C-C: ethyl radical ([CH2]C) + CS(=O)[CH]Cl, 3.870
C-C: methyl radical ([CH3]) + [CH2]C(Cl)S(C)=O, 3.901
C-H: CC[C](Cl)S(C)=O + hydrogen atom ([H]), 4.140
C-H: C[CH]C(Cl)S(C)=O + hydrogen atom ([H]), 4.253
C-H: [CH2]S(=O)C(Cl)CC + hydrogen atom ([H]), 4.412
C-H: [CH2]CC(Cl)S(C)=O + hydrogen atom ([H]), 4.438